Conformers, computed (isolated molecules, atoms numbered as in the SMILES, hydrogens last, ±0.004 eV):

C[Si](C)(C)[C@H]1C[C@@H]1/C=C/C1CC1

| conformer | shape | energy above the lowest (eV) |
| --- | --- | --- |
| 1 | C1-Si2-C5-C6 -160°; C6-C7-C8-C9 147°; C8-C9-C10-C11 -96° | 0.000 |
| 2 | C1-Si2-C5-C6 -144°; C6-C7-C8-C9 148°; C8-C9-C10-C11 23° | 0.000 |
| 3 | C1-Si2-C5-C6 -46°; C6-C7-C8-C9 148°; C8-C9-C10-C11 -94° | 0.003 |
| 4 | C1-Si2-C5-C6 -42°; C6-C7-C8-C9 -96°; C8-C9-C10-C11 145° | 0.008 |
| 5 | C1-Si2-C5-C6 89°; C6-C7-C8-C9 23°; C8-C9-C10-C11 145° | 0.015 |

C[Si](C)(C)[C@H]1C[C@@H]1/C=C\C1CC1

| conformer | shape | energy above the lowest (eV) |
| --- | --- | --- |
| 1 | C1-Si2-C5-C6 -159°; C6-C7-C8-C9 152°; C8-C9-C10-C11 53° | 0.000 |
| 2 | C1-Si2-C5-C6 -37°; C6-C7-C8-C9 153°; C8-C9-C10-C11 51° | 0.001 |
| 3 | C1-Si2-C5-C6 -160°; C6-C7-C8-C9 53°; C8-C9-C10-C11 148° | 0.038 |
| 4 | C1-Si2-C5-C6 81°; C6-C7-C8-C9 47°; C8-C9-C10-C11 152° | 0.040 |

O/N=C(/Cc1ccncc1)B(O)O

| conformer | shape | energy above the lowest (eV) |
| --- | --- | --- |
| 1 | H14-O1-N2-C3 -179°; N2-C3-C4-C5 105°; C3-C4-C5-C6 -67°; N2-C3-B11-O12 -6°; C3-B11-O12-H21 2°; hydrogen bond O12-H···O1 1.90 Å | 0.000 |
| 2 | H14-O1-N2-C3 -177°; N2-C3-C4-C5 116°; C3-C4-C5-C6 -49°; N2-C3-B11-O12 14°; C3-B11-O12-H21 -6°; hydrogen bond O12-H···O1 1.91 Å | 0.123 |
| 3 | H14-O1-N2-C3 4°; N2-C3-C4-C5 -116°; C3-C4-C5-C6 -125°; N2-C3-B11-O12 165°; C3-B11-O12-H21 -7°; hydrogen bond O1-H···O13 1.83 Å | 0.237 |

O/N=C(\Cc1ccncc1)B(O)O

| conformer | shape | energy above the lowest (eV) |
| --- | --- | --- |
| 1 | H14-O1-N2-C3 179°; N2-C3-C4-C5 90°; C3-C4-C5-C6 -94°; N2-C3-B11-O12 -1°; C3-B11-O12-H21 0° | 0.000 |
| 2 | H14-O1-N2-C3 -179°; N2-C3-C4-C5 -84°; C3-C4-C5-C6 -73°; N2-C3-B11-O12 4°; C3-B11-O12-H21 0°; hydrogen bond O12-H···N2 2.27 Å | 0.187 |
| 3 | H14-O1-N2-C3 -178°; N2-C3-C4-C5 -98°; C3-C4-C5-C6 71°; N2-C3-B11-O12 6°; C3-B11-O12-H21 -180° | 0.303 |

COc1ccc(/C(O)=C\C(=O)COC(C)=O)cc1

| conformer | shape | energy above the lowest (eV) |
| --- | --- | --- |
| 1 | C1-O2-C3-C4 -180°; C5-C6-C7-O8 42°; C6-C7-O8-H24 -175°; C7-C9-C10-O11 -150°; C9-C10-C12-O13 -179° | 0.000 |
| 2 | C1-O2-C3-C4 0°; C5-C6-C7-O8 -44°; C6-C7-O8-H24 -12°; C7-C9-C10-O11 -19°; C9-C10-C12-O13 -171° | 0.000 |
| 3 | C1-O2-C3-C4 -178°; C5-C6-C7-O8 -45°; C6-C7-O8-H24 -11°; C7-C9-C10-O11 -27°; C9-C10-C12-O13 -25° | 0.006 |
| 4 | C1-O2-C3-C4 -178°; C5-C6-C7-O8 -36°; C6-C7-O8-H24 174°; C7-C9-C10-O11 -22°; C9-C10-C12-O13 -175° | 0.026 |
| 5 | C1-O2-C3-C4 0°; C5-C6-C7-O8 -104°; C6-C7-O8-H24 5°; C7-C9-C10-O11 -180°; C9-C10-C12-O13 173° | 0.067 |

O=C(/C=C\c1ccncc1)CC(F)F

| conformer | shape | energy above the lowest (eV) |
| --- | --- | --- |
| 1 | O1-C2-C3-C4 -135°; C3-C4-C5-C6 -145°; O1-C2-C11-C12 26°; C2-C11-C12-F13 -172° | 0.000 |
| 2 | O1-C2-C3-C4 151°; C3-C4-C5-C6 136°; O1-C2-C11-C12 46°; C2-C11-C12-F13 -174° | 0.022 |
| 3 | O1-C2-C3-C4 -16°; C3-C4-C5-C6 -36°; O1-C2-C11-C12 -79°; C2-C11-C12-F13 178° | 0.069 |